## Proton affinities of N#CC=CCCCl, calculated (gas phase, 298.15 K, from a machine-learned potential, ±0.4 kcal/mol)

| ion formed | atom | proton affinity (kcal/mol) |
| --- | --- | --- |
| [NH+]#CC=CCCCl | N | 191.8 |